Calculated positions (Å) and forces (eV/Å, ±0.009), distorted molecules. Atoms in the order of the SMILES, hydrogens last

**C#CC/C(O)=C\O**

Energy above the relaxed shape: 4.266 eV

atom x y z Fx Fy Fz
C1 -0.673 0.257 -2.698 -1.147 -0.633 3.465
C2 -0.840 -0.044 -1.463 -0.193 8.066 -26.635
C3 -0.771 -0.409 -0.367 -0.470 -3.791 23.492
C4 0.513 -0.323 0.358 5.083 2.377 2.662
O5 1.698 -0.829 -0.368 -2.441 1.121 1.410
C6 0.775 0.416 1.610 -0.292 -4.143 -4.883
O7 -0.319 0.586 2.379 -0.040 1.234 1.664
H8 -0.795 0.589 -3.755 0.270 -0.513 1.670
H9 -1.046 -1.377 -0.130 -1.161 -2.440 -0.027
H10 -1.482 0.209 0.457 1.235 -1.205 -1.994
H11 1.515 -0.585 -1.284 0.145 -0.062 -0.107
H12 1.776 0.319 2.050 -0.482 0.343 -0.137
H13 -0.037 1.093 3.163 -0.505 -0.354 -0.579

**OB(O)BCc1ccc(F)cc1**

Energy above the relaxed shape: 2.970 eV

atom x y z Fx Fy Fz
O1 -1.551 -0.525 2.548 -0.561 -0.667 0.867
B2 -1.045 0.695 2.269 0.123 -0.962 -1.314
O3 -0.369 1.329 3.199 0.518 0.025 2.675
B4 -1.085 1.244 0.719 -0.100 2.213 -1.738
C5 -1.691 0.539 -0.496 -2.757 -2.383 0.405
C6 -0.432 -0.072 -0.879 4.105 -3.140 0.734
C7 0.571 0.628 -1.726 -11.332 3.303 1.912
C8 1.582 0.070 -2.146 11.087 -5.680 -0.983
C9 2.150 -1.129 -1.447 -1.036 0.036 -0.041
F10 3.419 -1.572 -1.727 -1.172 0.818 -0.093
C11 1.405 -1.844 -0.520 -2.184 2.429 -1.488
C12 0.019 -1.363 -0.293 6.879 7.313 -8.059
H13 -1.451 -0.752 3.487 0.003 0.045 -0.425
H14 0.064 2.132 2.994 0.321 0.919 -0.533
H15 -0.667 2.336 0.350 0.277 -0.367 0.636
H16 -2.374 -0.300 -0.163 0.585 0.798 -0.371
H17 -2.181 0.988 -1.341 0.008 0.850 -0.085
H18 0.074 1.445 -2.325 1.030 -0.299 1.019
H19 2.361 0.531 -2.750 -0.561 0.062 -0.461
H20 1.748 -2.717 -0.029 0.386 -0.583 0.308
H21 -0.419 -1.804 0.371 -5.618 -4.732 7.037